## Calculated bond lengths and angles (gas phase, atoms numbered as in the SMILES, hydrogens last)

### C/N=C(/CCN)[Si](C)(C)C

bond     length (Å)
C1-N2    1.449
N2=C3    1.280
C3-C4    1.517
C4-C5    1.517
C5-N6    1.462
C3-Si7   1.920
Si7-C8   1.869
Si7-C9   1.871
Si7-C10  1.871

angle       value (degrees)
C1-N2-C3    120.5
N2-C3-C4    116.9
N2-C3-Si7   127.3
C4-C3-Si7   115.8
C3-C4-C5    115.2
C4-C5-N6    110.4
C3-Si7-C8   108.0
C3-Si7-C9   110.7
C3-Si7-C10  110.8
C8-Si7-C9   108.0
C8-Si7-C10  107.7
C9-Si7-C10  111.4

### C/N=C(\CCN)[Si](C)(C)C

bond     length (Å)
C1-N2    1.463
N2=C3    1.283
C3-C4    1.514
C4-C5    1.528
C5-N6    1.461
C3-Si7   1.898
Si7-C8   1.872
Si7-C9   1.860
Si7-C10  1.870

angle       value (degrees)
C1-N2-C3    119.8
N2-C3-C4    125.6
N2-C3-Si7   113.2
C4-C3-Si7   121.2
C3-C4-C5    110.4
C4-C5-N6    110.1
C3-Si7-C8   109.8
C3-Si7-C9   108.6
C3-Si7-C10  108.0
C8-Si7-C9   110.3
C8-Si7-C10  109.8
C9-Si7-C10  110.2

### CS(=O)(=O)[C@H]1CC[C@@H](O)CC1

bond     length (Å)
C1-S2    1.769
S2=O3    1.436
S2=O4    1.436
S2-C5    1.784
C5-C6    1.525
C6-C7    1.527
C7-C8    1.519
C8-O9    1.427
C8-C10   1.525
C10-C11  1.527
C11-C5   1.525

angle      value (degrees)
C1-S2-O3   107.6
C1-S2-O4   107.6
C1-S2-C5   105.6
O3-S2-O4   119.8
O3-S2-C5   107.7
O4-S2-C5   107.7
S2-C5-C6   112.5
S2-C5-C11  112.4
C6-C5-C11  112.0
C5-C6-C7   109.6
C6-C7-C8   111.7
C7-C8-O9   106.4
C7-C8-C10  111.1
O9-C8-C10  111.2